**Conformers of C=C[C@@H](C#N)CC(=O)O (computed, isolated molecules, atoms numbered as in the SMILES, hydrogens last, ±0.1 kcal/mol)**

conformer,shape,relative energy (kcal/mol)
1,C1-C2-C3-C4 -5°; C2-C3-C6-C7 68°; C3-C6-C7-O8 13°; C6-C7-O9-H16 -178°,0.00
2,C1-C2-C3-C4 -3°; C2-C3-C6-C7 167°; C3-C6-C7-O8 -21°; C6-C7-O9-H16 178°,0.65
3,C1-C2-C3-C4 131°; C2-C3-C6-C7 72°; C3-C6-C7-O8 27°; C6-C7-O9-H16 -178°,0.78
4,C1-C2-C3-C4 -4°; C2-C3-C6-C7 176°; C3-C6-C7-O8 141°; C6-C7-O9-H16 -180°,1.73
5,C1-C2-C3-C4 126°; C2-C3-C6-C7 60°; C3-C6-C7-O8 -126°; C6-C7-O9-H16 180°,1.74